Computed geometry (isolated molecules, Å, at the energy minimum):

32
C14H16O2
H -3.03 1.79 2.81
H 2.27 0.89 -3.08
C 0.57 1.14 -1.09
C 2.49 0.15 -2.31
H 3.90 -3.08 -4.22
C -2.30 1.64 2.03
H 3.72 -2.21 -5.77
C -1.54 0.46 1.99
C -3.04 -0.90 3.62
C -1.20 2.44 0.04
H -0.03 -0.61 0.93
O 3.12 -1.16 -4.16
C -0.42 1.28 -0.01
H 2.29 -2.89 -4.95
H 1.61 -0.56 -0.42
C -0.61 0.30 0.97
H -1.49 -0.85 5.21
H -2.73 3.51 1.09
C 2.57 -1.22 -2.94
C -1.70 -0.61 3.01
O 2.20 -2.25 -2.43
H 0.51 1.90 -1.87
H 3.51 0.37 -1.95
C -2.13 2.61 1.06
C -1.97 -0.26 4.45
H -3.29 -1.93 3.82
H -3.87 -0.28 3.30
H -2.07 0.79 4.68
H -1.06 -1.47 2.85
H -1.07 3.20 -0.71
C 1.52 0.21 -1.18
C 3.27 -2.42 -4.81

Structure: COC(=O)C/C=C/c1cccc(C2CC2)c1